Geometry and vibrations (calculated, isolated molecules, Å, at the energy minimum)

**CC(C)[C@@H](O)[C@]1(OC(F)(F)F)C[C@H]1Cl, C8H12ClF3O2**

26
CC(C)[C@@H](O)[C@]1(OC(F)(F)F)C[C@H]1Cl C8H12ClF3O2
H -0.1543 2.7385 1.0735
C 0.6137 -0.8819 -2.5187
H 1.4702 0.5268 -0.3982
H 1.6899 -0.7058 -2.4899
O 0.2806 -0.5415 1.8425
C -1.5157 0.9944 1.3060
C 0.3776 0.4462 -0.4160
H 0.1544 -0.1273 -3.1610
F 2.2831 0.4415 2.0653
H 0.4451 -1.8469 -2.9938
H -1.9289 -1.2346 -0.1921
C 1.5994 -0.6978 2.0803
H -2.1292 1.3020 0.4743
H 0.2724 1.6794 -1.9174
F 1.7437 -1.2729 3.2599
H -1.7133 -1.9911 -1.7666
H -2.0024 -0.2548 -1.6610
H 0.4594 -1.6690 -0.5442
C 0.0038 -0.8629 -1.1208
Cl 0.0325 2.0894 3.3567
C -1.5007 -1.0961 -1.1830
O -0.1677 1.5852 -1.0713
C -0.3498 1.8629 1.6693
C -0.1263 0.5263 1.0116
H -2.0105 0.4912 2.1231
F 2.1730 -1.5012 1.1714

Harmonic vibrations (cm^-1): 43, 56, 81, 101, 105, 149, 189, 197, 210, 235, 242, 266, 277, 301, 363, 375, 387, 416, 440, 492, 570, 603, 634, 667, 706, 728, 788, 820, 880, 920, 934, 963, 980, 989, 1008, 1044, 1061, 1085, 1126, 1149, 1165, 1192, 1218, 1220, 1240, 1265, 1302, 1308, 1336, 1363, 1386, 1390, 1407, 1425, 1455, 1478, 1496, 1504, 1518, 1522, 3013, 3024, 3042, 3074, 3097, 3114, 3118, 3128, 3156, 3225, 3259, 3858
Zero-point energy: 525.6 kJ/mol
Entropy at 298.15 K (vibrations below 60 cm^-1 counted as 60): 506.5 J/(mol K)
Rotational constants (GHz): 0.804, 0.511, 0.377

**CC(C)[C@@H](O)C[C@@H]1CC[C@H]1[C@@H](O)OC(=O)c1nc[nH]n1, C13H21N3O4**

41
CC(C)[C@@H](O)C[C@@H]1CC[C@H]1[C@@H](O)OC(=O)c1nc[nH]n1 C13H21N3O4
C 2.8123 5.0891 -0.3314
H 1.4795 -1.0515 0.6545
C -2.2210 -0.9622 2.3387
H -1.6060 0.6909 3.7674
H 3.7617 5.6895 1.4809
C -1.2376 -0.1742 3.2212
O 1.8636 -0.8427 1.5296
C -1.4991 -1.1290 -0.1621
H -2.4467 -1.6650 -0.2490
C -0.5039 -1.7689 -1.1200
C -2.3006 -2.2050 -2.8506
N 2.8335 3.8756 1.5165
O 1.6546 1.4729 1.8682
H -1.6942 -0.0965 -0.4738
H 0.1035 -3.4209 -3.2936
C 2.1849 3.2910 0.5202
N 3.2274 5.0264 0.9487
O 0.8055 -1.2364 -0.9255
H -2.6830 -1.8569 2.7502
C 1.1308 0.1220 2.1580
C 0.1133 -2.3452 -3.4820
H -0.9060 -0.5763 -2.8300
H -3.0803 -1.6304 -2.3545
H -0.4107 -2.8315 -0.8731
C -0.3860 0.0767 1.9580
H 1.3640 0.0634 3.2184
H -0.1280 -2.1890 -4.5332
H 3.0173 5.9227 -0.9795
H -0.5259 -2.0558 1.5355
N 2.1445 4.0017 -0.6405
H 1.1198 -1.9790 -3.2972
H -2.3683 -3.2393 -2.5057
O 1.0119 1.4159 -0.2975
C -0.9055 -1.6460 -2.5901
H -0.7282 0.9818 1.4578
H -2.9979 -0.3108 1.9364
H 0.7620 -0.2720 -1.0075
H -0.7113 -0.8371 3.9087
C -1.0893 -1.1487 1.3030
C 1.5526 1.9515 0.6442
H -2.5130 -2.2006 -3.9193

Harmonic vibrations (cm^-1): 16, 28, 38, 55, 65, 91, 104, 131, 148, 167, 180, 210, 218, 222, 229, 261, 280, 309, 337, 350, 375, 392, 404, 447, 500, 502, 533, 563, 583, 602, 617, 662, 682, 695, 785, 822, 823, 840, 848, 874, 880, 891, 898, 932, 934, 948, 958, 976, 989, 998, 1001, 1059, 1075, 1088, 1104, 1113, 1115, 1140, 1167, 1171, 1176, 1202, 1204, 1205, 1227, 1245, 1251, 1264, 1269, 1284, 1290, 1310, 1326, 1347, 1358, 1372, 1378, 1384, 1401, 1404, 1413, 1421, 1430, 1444, 1475, 1480, 1489, 1496, 1500, 1502, 1504, 1510, 1512, 1523, 1538, 1770, 3003, 3009, 3027, 3028, 3033, 3048, 3055, 3056, 3071, 3086, 3098, 3103, 3103, 3114, 3122, 3126, 3140, 3272, 3461, 3667, 3686
Zero-point energy: 913.0 kJ/mol
Entropy at 298.15 K (vibrations below 60 cm^-1 counted as 60): 601.7 J/(mol K)
Rotational constants (GHz): 0.481, 0.197, 0.158